# Bond dissociation enthalpies (calculated, isolated molecules, 298.15 K, machine-learned potential, ±0.6 kcal/mol)

## CN(C)c1ccc2c(CO)c[nH]c2c1

bond	radicals formed	bond dissociation enthalpy (kcal/mol)
C-N	[CH3] + C[N]c1ccc2c(CO)c[nH]c2c1	67.4
C-N	C[N]C + OCc1c[nH]c2c[c]ccc12	93.8
C-C	CN(C)c1ccc2[c]c[nH]c2c1 + [CH2]O	107.1
C-O	[CH2]c1c[nH]c2cc(N(C)C)ccc12 + [OH]	81.6
C-H	[CH2]N(C)c1ccc2c(CO)c[nH]c2c1 + [H]	91.2
C-H	CN(C)c1[c]cc2c(CO)c[nH]c2c1 + [H]	111.5
C-H	CN(C)c1c[c]c2c(CO)c[nH]c2c1 + [H]	113.2
C-H	CN(C)c1ccc2c([CH]O)c[nH]c2c1 + [H]	85.5
O-H	CN(C)c1ccc2c(C[O])c[nH]c2c1 + [H]	107.0
C-H	CN(C)c1ccc2c(CO)[c][nH]c2c1 + [H]	119.2
N-H	CN(C)c1ccc2c(c1)[N]C=C2CO + [H]	87.2
C-H	CN(C)c1[c]c2[nH]cc(CO)c2cc1 + [H]	112.8

## CN(C)c1ccc2c(Cl)c[nH]c2c1

bond	radicals formed	bond dissociation enthalpy (kcal/mol)
C-N	[CH3] + C[N]c1ccc2c(Cl)c[nH]c2c1	67.3
C-N	C[N]C + Clc1c[nH]c2c[c]ccc12	93.9
C-Cl	CN(C)c1ccc2[c]c[nH]c2c1 + [Cl]	102.0
C-H	[CH2]N(C)c1ccc2c(Cl)c[nH]c2c1 + [H]	89.7
C-H	CN(C)c1[c]cc2c(Cl)c[nH]c2c1 + [H]	111.4
C-H	CN(C)c1c[c]c2c(Cl)c[nH]c2c1 + [H]	113.6
C-H	CN(C)c1ccc2c(Cl)[c][nH]c2c1 + [H]	118.9
N-H	CN(C)c1ccc2c(c1)[N]C=C2Cl + [H]	83.9
C-H	CN(C)c1[c]c2[nH]cc(Cl)c2cc1 + [H]	112.8

## CN(C)c1ccc2c(N)c[nH]c2c1

bond	radicals formed	bond dissociation enthalpy (kcal/mol)
C-N	[CH3] + C[N]c1ccc2c(N)c[nH]c2c1	66.4
C-N	C[N]C + Nc1c[nH]c2c[c]ccc12	93.6
C-N	CN(C)c1ccc2[c]c[nH]c2c1 + [NH2]	106.3
C-H	[CH2]N(C)c1ccc2c(N)c[nH]c2c1 + [H]	89.8
C-H	CN(C)c1[c]cc2c(N)c[nH]c2c1 + [H]	111.6
C-H	CN(C)c1c[c]c2c(N)c[nH]c2c1 + [H]	112.5
N-H	CN(C)c1ccc2c([NH])c[nH]c2c1 + [H]	82.3
C-H	CN(C)c1ccc2c(N)[c][nH]c2c1 + [H]	109.4
N-H	CN(C)c1ccc2c(c1)[N]C=C2N + [H]	78.3
C-H	CN(C)c1[c]c2[nH]cc(N)c2cc1 + [H]	112.8

## CN(C)c1ccc2c(O)c[nH]c2c1

bond	radicals formed	bond dissociation enthalpy (kcal/mol)
C-N	[CH3] + C[N]c1ccc2c(O)c[nH]c2c1	66.2
C-N	C[N]C + Oc1c[nH]c2c[c]ccc12	93.5
C-O	CN(C)c1ccc2[c]c[nH]c2c1 + [OH]	112.4
C-H	[CH2]N(C)c1ccc2c(O)c[nH]c2c1 + [H]	89.6
C-H	CN(C)c1[c]cc2c(O)c[nH]c2c1 + [H]	111.4
C-H	CN(C)c1c[c]c2c(O)c[nH]c2c1 + [H]	112.2
O-H	CN(C)c1ccc2c([O])c[nH]c2c1 + [H]	73.2
C-H	CN(C)c1ccc2c(O)[c][nH]c2c1 + [H]	109.4
N-H	CN(C)c1ccc2c(c1)[N]C=C2O + [H]	80.5
C-H	CN(C)c1[c]c2[nH]cc(O)c2cc1 + [H]	112.6

## CN(C)c1ccc2c(S(C)(=O)=O)c[nH]c2c1

bond	radicals formed	bond dissociation enthalpy (kcal/mol)
C-N	[CH3] + C[N]c1ccc2c(S(C)(=O)=O)c[nH]c2c1	68.4
C-N	C[N]C + CS(=O)(=O)c1c[nH]c2c[c]ccc12	94.4
C-S	CN(C)c1ccc2[c]c[nH]c2c1 + C[S](=O)=O	92.6
C-S	CN(C)c1ccc2c([S](=O)=O)c[nH]c2c1 + [CH3]	72.1
C-H	[CH2]N(C)c1ccc2c(S(C)(=O)=O)c[nH]c2c1 + [H]	89.9
C-H	CN(C)c1[c]cc2c(S(C)(=O)=O)c[nH]c2c1 + [H]	111.4
C-H	CN(C)c1c[c]c2c(S(C)(=O)=O)c[nH]c2c1 + [H]	114.1
C-H	[CH2]S(=O)(=O)c1c[nH]c2cc(N(C)C)ccc12 + [H]	104.0
C-H	CN(C)c1ccc2c(S(C)(=O)=O)[c][nH]c2c1 + [H]	121.5
N-H	CN(C)c1ccc2c(c1)[N]C=C2S(C)(=O)=O + [H]	88.0
C-H	CN(C)c1[c]c2[nH]cc(S(C)(=O)=O)c2cc1 + [H]	112.9

## CN(C)c1ccc2c(S)c[nH]c2c1

bond	radicals formed	bond dissociation enthalpy (kcal/mol)
C-N	[CH3] + C[N]c1ccc2c(S)c[nH]c2c1	67.4
C-N	C[N]C + Sc1c[nH]c2c[c]ccc12	93.9
C-S	CN(C)c1ccc2[c]c[nH]c2c1 + [SH]	95.5
C-H	[CH2]N(C)c1ccc2c(S)c[nH]c2c1 + [H]	89.9
C-H	CN(C)c1[c]cc2c(S)c[nH]c2c1 + [H]	111.5
C-H	CN(C)c1c[c]c2c(S)c[nH]c2c1 + [H]	113.6
S-H	CN(C)c1ccc2c([S])c[nH]c2c1 + [H]	74.0
C-H	CN(C)c1ccc2c(S)[c][nH]c2c1 + [H]	116.1
N-H	CN(C)c1ccc2c(c1)[N]C=C2S + [H]	83.7
C-H	CN(C)c1[c]c2[nH]cc(S)c2cc1 + [H]	112.8